Computed proton affinities (gas phase, 298.15 K, ±2 kJ/mol)

CCc1nc(N(C)C)cs1

ion formed: atom | proton affinity (kJ/mol)
CCc1[nH+]c(N(C)C)cs1: N | 947.3
CCc1nc([NH+](C)C)cs1: N | 936.5

NCC(=O)Nc1cccc(CN)c1

NCC(=O)Nc1cccc(C[NH3+])c1: N | 950.4
NCc1cccc(NC(=O)C[NH3+])c1: N | 934.2
NCC(=[OH+])Nc1cccc(CN)c1: O | 933.1

C#Cc1ccccc1CN

C#Cc1ccccc1C[NH3+]: N | 939.7